# Conformers of CP(C)[C@H]1C=C1C(=O)O (computed, isolated molecules, atoms numbered as in the SMILES, hydrogens last, ±0.004 eV)

conformer: shape | relative energy (eV)
- 1: C1-P2-C4-C5 -152°; C5-C6-C7-O8 171°; C6-C7-O9-H18 179° | 0.000
- 2: C1-P2-C4-C5 -144°; C5-C6-C7-O8 159°; C6-C7-O9-H18 179° | 0.009
- 3: C1-P2-C4-C5 -155°; C5-C6-C7-O8 -5°; C6-C7-O9-H18 -180° | 0.015
- 4: C1-P2-C4-C5 -46°; C5-C6-C7-O8 -8°; C6-C7-O9-H18 -180° | 0.028
- 5: C1-P2-C4-C5 67°; C5-C6-C7-O8 -6°; C6-C7-O9-H18 -180° | 0.056